**Bonds broken and formed (calculated, isolated molecules, 298.15 K, bond dissociation enthalpies in kJ/mol, ±2 kJ/mol)**

C=CCN1C=CCC1 + ClCl (chlorine) -> C=CCCl + ClN1C=CCC1
Broken: C-N in C=CCN1C=CCC1 214, Cl-Cl in ClCl (chlorine) 242
Formed: C-Cl in C=CCCl 290, N-Cl in ClN1C=CCC1 172
ΔH = 456 - 462 = -6 kJ/mol

NCC1CCC(N)C1 + CCl (chloromethane) -> CCC1CCC(N)C1 + NCl
Broken: C-N in NCC1CCC(N)C1 358, C-Cl in CCl (chloromethane) 350
Formed: C-C in CCC1CCC(N)C1 373, N-Cl in NCl 256
ΔH = 708 - 629 = 79 kJ/mol